Calculated enthalpies of isomers of C8H9F3 (isolated molecules, 298.15 K, ±0.2 kcal/mol)

isomer,ΔH relative to the lowest isomer listed (kcal/mol)
FC(F)(F)/C=C\C=C/C1CC1,4.8
FC(F)(F)/C=C\C=C\C1CC1,2.6
FC(F)(F)/C=C/C=C\C1CC1,1.8
FC(F)(F)/C=C/C=C/C1CC1,0.0